**Geometry (calculated, gas phase, Å, at the energy minimum)**

27
C10H16O
O -3.968 -0.055 1.886
H -2.390 -1.919 -0.427
H 3.409 -1.817 0.677
C 3.841 -0.999 0.116
H 4.736 1.007 -1.251
C 0.735 0.691 -0.884
H -2.373 1.820 0.151
C 3.650 1.063 -1.248
C -1.437 1.328 0.375
H -0.806 1.827 1.096
C -3.474 -1.240 1.284
H 1.238 -1.017 0.220
H -1.274 0.634 -1.696
C 3.063 -0.073 -0.465
H 1.106 1.529 -1.464
H 4.918 -0.958 0.040
C 1.610 -0.170 -0.346
H 3.355 2.024 -0.823
H -2.871 -1.809 2.000
H -3.219 0.531 2.021
H -3.270 -0.415 -0.682
C -2.655 -0.964 0.035
C -1.401 -0.182 0.330
H -0.736 -0.646 1.048
C -0.737 0.605 -0.755
H 3.300 1.045 -2.280
H -4.350 -1.838 1.040

Structure: C=C(C)/C=C/[C@@H]1C[C@H]1CCO

27
C10H16O
H 0.571 1.385 3.032
C 1.663 1.493 -2.102
H 1.712 2.392 -2.714
C -2.156 0.176 1.902
H 0.020 0.261 4.263
H -1.023 1.602 3.769
H -0.924 0.120 -0.438
H 0.474 -1.665 2.637
H -0.353 1.020 -2.666
C -0.910 -0.011 2.351
C -0.695 -1.570 -1.838
C 0.544 -0.735 -1.847
H 0.883 0.296 -3.693
H 1.248 1.156 -0.238
H -2.593 -0.485 1.167
H -0.586 -2.643 -1.777
O 1.359 1.935 -0.789
H -1.539 -1.226 -2.419
C 0.624 0.531 -2.657
H 1.477 -1.283 -1.761
C -0.332 -0.768 -0.609
C -0.308 0.863 3.414
H -2.767 0.984 2.280
C -0.051 -1.108 1.868
C 0.175 -1.451 0.590
H 2.650 1.019 -2.127
H 0.838 -2.290 0.404

Structure: C=C(C)/C=C\[C@@H]1C[C@H]1CCO

25
C9H12BrNOS
C 0.614 1.009 0.848
C 0.706 0.545 -0.465
H 2.246 -0.890 -0.079
Br -0.915 -2.000 -1.936
O 1.067 -2.157 1.893
C -0.579 -3.913 0.849
C 0.567 -2.001 -0.682
C -0.063 2.183 1.146
H -2.003 4.409 -0.244
H 0.180 0.972 -2.500
H -1.354 -4.031 0.096
H -0.953 -4.208 1.826
N -1.298 4.143 0.423
C 1.420 -0.741 -0.778
H -1.011 3.057 -1.982
H -0.120 2.527 2.171
H 0.313 -4.486 0.604
C -0.565 2.480 -1.183
H 1.073 0.441 1.647
H 1.841 -0.710 -1.784
C 0.112 1.303 -1.472
S -0.120 -2.183 1.001
H 1.157 -2.890 -0.899
C -0.667 2.931 0.134
H -1.647 4.209 1.365

Structure: C[S@@](=O)[C@@H](Br)Cc1ccc(N)cc1

39
C15H17NO3S3
C -0.159 -1.379 -0.938
C 3.628 -4.162 0.283
H -1.902 -0.260 -1.531
C -0.879 3.091 -1.741
S -1.848 4.320 -2.689
C -2.302 4.476 -0.214
H -1.737 5.399 -0.099
C 4.413 -5.030 -0.018
H -1.627 -3.904 -0.864
H -2.994 4.377 0.622
C 0.939 -0.618 1.080
H -0.931 -4.749 -2.261
H 0.033 1.100 2.026
C -1.294 3.295 -0.276
H 1.154 0.123 3.667
H 0.099 -4.361 -0.869
C 1.895 -2.562 -0.232
C 2.044 0.134 3.038
H 2.684 -2.875 1.712
C -0.978 0.543 0.229
S -0.353 -2.471 -2.321
H 2.210 1.140 2.653
C 0.018 0.415 1.193
C -0.736 -4.022 -1.476
H -1.105 2.084 -2.086
H 1.955 -2.902 -1.259
H 0.181 3.283 -1.885
O -3.255 1.589 -0.464
C -1.089 -0.346 -0.825
C 0.890 -1.526 -0.007
S -2.133 1.863 0.391
H 2.905 -0.180 3.618
H -3.678 3.753 -1.513
H -0.441 3.468 0.380
C 2.710 -3.146 0.669
O -2.331 2.106 1.791
H 5.102 -5.790 -0.293
O 1.933 -0.804 1.979
N -3.025 4.529 -1.473

Structure: C#C/C=C/c1c(OC)cc(S(=O)(=O)[C@@H]2CNSC2)cc1SC

36
C13H19NO3
H 2.314 1.690 3.978
O 1.484 -1.338 2.058
H 1.295 -1.917 -2.219
C -0.032 -2.133 -0.061
H 2.792 -1.219 -1.620
C -1.125 -1.164 -0.430
C 3.494 0.528 1.964
H 1.850 3.125 3.035
H -0.083 -3.011 -0.707
C 3.220 -0.336 0.758
H 3.187 0.299 -0.125
H -1.949 -2.374 -1.989
C -1.242 0.054 0.252
C -2.026 -1.441 -1.445
C -3.041 -0.543 -1.787
H -3.725 -0.792 -2.583
N 1.291 -1.540 -0.188
C -5.023 1.328 -2.364
H -5.685 2.187 -2.407
H 3.360 -0.056 2.878
C 1.920 -1.104 0.940
H -2.335 1.896 0.446
H 4.519 0.915 1.935
H 3.567 2.769 3.321
C -2.236 0.955 -0.076
H 4.030 -1.057 0.619
H -0.544 0.289 1.046
H -4.528 1.202 -3.328
H -0.132 -2.454 0.972
O -4.088 1.608 -1.342
C 2.582 2.329 3.132
H 1.353 -0.197 -1.829
C -3.144 0.659 -1.098
H -5.602 0.432 -2.134
C 1.711 -1.185 -1.530
O 2.573 1.598 1.929

Structure: COCCC(=O)N(C)Cc1ccc(OC)cc1